# Computed reaction enthalpies from bond strengths (isolated molecules, 298.15 K, bond dissociation enthalpies in kJ/mol, ±1.9 kJ/mol)

FCC=CBr + hydrogen ([H][H]) → fluoromethane (CF) + C=CBr
Broken: C-C in FCC=CBr 420.6, H-H in hydrogen ([H][H]) 435.4
Formed: C-H in fluoromethane (CF) 422.7, C-H in C=CBr 460.6
ΔH = 856.0 - 883.3 = -27.3 kJ/mol

FCC=CC1CC1 + chloromethane (CCl) → CC=CCF + chlorocyclopropane (ClC1CC1)
Broken: C-C in FCC=CC1CC1 463.0, C-Cl in chloromethane (CCl) 349.7
Formed: C-C in CC=CCF 428.6, C-Cl in chlorocyclopropane (ClC1CC1) 383.8
ΔH = 812.7 - 812.4 = 0.3 kJ/mol

FCC=CCCl + chlorine (ClCl) → FCC=CCl + dichloromethane (ClCCl)
Broken: C-C in FCC=CCCl 416.6, Cl-Cl in chlorine (ClCl) 242.0
Formed: C-Cl in FCC=CCl 396.8, C-Cl in dichloromethane (ClCCl) 329.8
ΔH = 658.6 - 726.6 = -68.0 kJ/mol

N#CC=CC=[N+]=[N-] + water (O) → [N-]=[N+]=CC=CO + hydrogen cyanide (C#N)
Broken: C-C in N#CC=CC=[N+]=[N-] 569.3, O-H in water (O) 496.4
Formed: C-O in [N-]=[N+]=CC=CO 457.8, C-H in hydrogen cyanide (C#N) 528.3
ΔH = 1065.7 - 986.1 = 79.6 kJ/mol